## Calculated electron affinities of radicals (gas phase, 298.15 K, ±0.5 kcal/mol)

{"radical": "N#C[C]1CCC(C=O)C1", "anion": "N#C[C-]1CCC(C=O)C1", "electron_affinity_kcal_per_mol": 35.2}
{"radical": "N#CC1CC[C](C=O)C1", "anion": "N#CC1CC[C-](C=O)C1", "electron_affinity_kcal_per_mol": 45.8}
{"radical": "[CH2]S(=O)(=O)C1CC1CCl", "anion": "[CH2-]S(=O)(=O)C1CC1CCl", "electron_affinity_kcal_per_mol": 55.3}
{"radical": "[CH2]S(=O)(=O)c1cscc1C(=O)OC", "anion": "[CH2-]S(=O)(=O)c1cscc1C(=O)OC", "electron_affinity_kcal_per_mol": 56.5}
{"radical": "CS(=O)(=O)[C]1CC1CCl", "anion": "CS(=O)(=O)[C-]1CC1CCl", "electron_affinity_kcal_per_mol": 58.5}
{"radical": "CC(C)(C)c1nccc([S])n1", "anion": "CC(C)(C)c1nccc([S-])n1", "electron_affinity_kcal_per_mol": 71.4}